Geometry (computed, isolated molecules, Å, at the energy minimum)

CC(C)(C)CCF, C6H13F

Rotational constants (GHz): 4.197, 1.389, 1.373

20
CC(C)(C)CCF C6H13F
H 1.423 -1.209 0.476
C 0.411 -1.115 0.076
H -1.612 0.356 -1.258
F 0.897 -2.880 -1.419
C -0.033 0.601 1.803
H -1.896 1.478 0.065
C 0.433 -1.569 -1.364
H -2.184 -0.247 0.301
C -0.086 0.320 0.303
H 0.740 1.231 -1.501
H -0.370 1.616 2.015
H -0.673 -0.091 2.353
H 1.103 -0.967 -1.975
H -0.221 -1.807 0.639
H 0.984 0.495 2.183
H -0.561 -1.563 -1.811
H 1.853 1.198 -0.130
H 0.512 2.344 -0.160
C 0.809 1.327 -0.418
C -1.528 0.481 -0.179

nitrocyclopropane (O=[N+]([O-])C1CC1), C3H5NO2

Rotational constants (GHz): 8.035, 2.967, 2.608

11
O=[N+]([O-])C1CC1 C3H5NO2
O 0.229 -1.996 -0.387
C 0.930 0.700 0.044
N -0.405 -1.400 0.471
H 1.215 1.596 0.570
H -0.804 1.660 -0.974
H 1.724 0.020 -0.220
H -0.237 0.081 -1.719
H -0.954 0.467 1.269
C -0.358 0.063 0.471
O -1.084 -1.927 1.339
C -0.257 0.737 -0.864

CCNS(=O)(=O)c1cccc(F)c1, C8H10FNO2S

Rotational constants (GHz): 1.112, 0.446, 0.420

23
CCNS(=O)(=O)c1cccc(F)c1 C8H10FNO2S
C -2.101 -2.566 -0.005
C -0.506 -1.221 -1.220
H 3.832 0.756 1.276
C -1.043 -2.464 -0.900
H -2.540 0.734 0.696
H 0.299 -1.124 -1.932
H 1.640 -0.155 0.578
H 3.312 2.394 0.855
C 1.946 0.843 0.251
O 0.352 1.381 -2.225
H -2.538 -3.519 0.254
H -0.641 -3.357 -1.356
C -1.042 -0.081 -0.631
N 0.799 1.747 0.163
H 2.358 0.757 -0.753
C 2.974 1.421 1.203
H 0.376 1.997 1.047
H 2.557 1.539 2.203
C -2.106 -0.155 0.265
F -3.641 -1.504 1.409
S -0.334 1.501 -0.982
O -1.341 2.483 -0.753
C -2.611 -1.407 0.557

C[Si](C)(C)[C@H]1CC[C@@H]2CCCS[C@H]2SC1, C12H24S2Si

Rotational constants (GHz): 0.865, 0.225, 0.206

39
C[Si](C)(C)[C@H]1CC[C@@H]2CCCS[C@H]2SC1 C12H24S2Si
C 0.456 -3.344 -2.716
H -1.550 -3.597 -3.475
C -1.186 -0.040 0.988
H 2.284 0.396 2.381
H -0.529 -0.895 1.156
C -1.552 -1.429 -1.481
S -1.806 -3.191 -1.129
H 0.442 -1.453 -0.737
H -0.732 0.933 -2.106
Si 0.355 1.962 2.238
H -2.064 -1.194 -2.418
H -1.769 0.086 1.902
H -1.715 3.127 2.953
C 0.641 1.078 -0.438
H 1.030 -3.665 -1.845
C 1.470 0.694 3.043
S -2.459 -0.491 -0.225
H 1.044 2.067 -0.668
H -1.580 1.566 3.761
H 0.921 -3.793 -3.597
H -1.147 1.976 0.322
H 0.916 -0.206 3.318
H 1.559 -1.516 -2.948
C -0.968 -3.856 -2.588
H 0.945 0.600 -2.497
C 0.170 0.432 -1.744
H -0.006 -1.502 -3.738
H 1.707 3.981 2.705
H 0.739 4.206 1.249
C -1.014 2.434 3.421
H 1.485 0.488 -0.061
H -0.604 2.925 4.306
C 0.518 -1.825 -2.832
C 1.346 3.486 1.802
H 2.214 3.240 1.188
C -0.410 1.238 0.665
H -0.994 -4.939 -2.477
H 1.916 1.097 3.954
C -0.072 -1.081 -1.629

CC[C@H](Br)OC(C)=O, C5H9BrO2

Rotational constants (GHz): 1.512, 1.043, 0.697

17
CC[C@H](Br)OC(C)=O C5H9BrO2
C 0.445 1.497 1.685
C 0.259 -0.803 0.717
H 1.314 -0.316 2.480
Br 1.084 -2.578 0.643
O 0.125 -0.305 -0.590
H -0.510 1.392 2.200
C 1.122 0.143 1.512
C -0.941 -0.183 -2.678
H -1.893 -0.368 -3.162
H -0.707 0.879 -2.682
C -0.989 -0.697 -1.274
H -0.147 -0.701 -3.213
H 1.072 2.162 2.274
H 0.262 1.968 0.721
H 2.081 0.248 1.003
H -0.719 -0.976 1.154
O -1.858 -1.364 -0.789

N#CC1CN([C@H](Cc2cnc3c(n2)CC3)C(F)(F)F)C1, C13H13F3N4

Rotational constants (GHz): 0.425, 0.243, 0.180

33
N#CC1CN([C@H](Cc2cnc3c(n2)CC3)C(F)(F)F)C1 C13H13F3N4
C -1.375 2.600 -3.274
H -3.060 -0.424 -0.137
C -0.762 -1.853 -0.097
N 2.571 3.003 2.583
C 1.611 -0.461 2.585
F 2.053 -3.084 1.925
C 0.990 0.937 2.776
F -0.020 -3.662 1.968
C 1.867 2.091 2.682
H 1.810 -1.052 3.473
H 0.618 0.937 0.626
H -1.974 2.604 -4.181
H 0.237 1.485 -4.402
N -0.094 -0.181 -1.737
H 1.347 -1.426 0.015
N 0.397 -0.842 1.826
C 0.034 1.895 -3.415
H -1.577 -2.059 0.596
C 0.926 -3.118 1.202
H 0.391 0.989 3.680
H 0.878 2.497 -3.088
H -0.912 0.884 1.553
H 2.506 -0.412 1.956
C -1.072 -0.630 -0.914
C -2.323 -0.010 -0.813
C -0.474 0.892 -2.398
H -0.673 -2.703 -0.774
C -1.714 1.508 -2.280
C 0.134 0.588 1.544
N -2.690 1.094 -1.497
C 0.541 -1.737 0.695
H -1.336 3.604 -2.857
F 1.145 -3.952 0.179